**Calculated electron affinities of radicals (isolated molecules, 298.15 K, from a machine-learned potential, ±2 kJ/mol)**

radical                            anion                               electron affinity (kJ/mol)
N#C[C](N)Cc1ccc(N)cc1              N#C[C-](N)Cc1ccc(N)cc1              94.3
N#C[C](N)Cc1ccco1                  N#C[C-](N)Cc1ccco1                  107.1
N#C[C](N)CO                        N#C[C-](N)CO                        125.0
N#C[C](N)COc1ccccc1                N#C[C-](N)COc1ccccc1                143.2
N#C[C](N)Cc1ccc([N+](=O)[O-])cc1   N#C[C-](N)Cc1ccc([N+](=O)[O-])cc1   151.7
N#CC([NH])Cc1ccc(N)cc1             N#CC([NH-])Cc1ccc(N)cc1             170.0
N#CC([NH])Cc1ccco1                 N#CC([NH-])Cc1ccco1                 175.6
N#CC(N)Cc1ccc([NH])cc1             N#CC(N)Cc1ccc([NH-])cc1             192.4
N#CC([NH])COc1ccccc1               N#CC([NH-])COc1ccccc1               193.5
N#CC([NH])CO                       N#CC([NH-])CO                       213.2
N#CC([NH])Cc1ccc([N+](=O)[O-])cc1  N#CC([NH-])Cc1ccc([N+](=O)[O-])cc1  218.0
N#C[CH]C(N)(C#N)Cc1cccs1           N#C[CH-]C(N)(C#N)Cc1cccs1           230.4
N#C[CH]C(N)(C#N)c1ccc(F)cc1        N#C[CH-]C(N)(C#N)c1ccc(F)cc1        235.2
N#Cc1ccc(C([NH])(C#N)CB(O)O)cc1    N#Cc1ccc(C([NH-])(C#N)CB(O)O)cc1    236.0
N#CCC([NH])(C#N)Cc1cccs1           N#CCC([NH-])(C#N)Cc1cccs1           246.7
N#CCC([NH])(C#N)c1ccc(F)cc1        N#CCC([NH-])(C#N)c1ccc(F)cc1        249.1
N#CC(N)C[O]                        N#CC(N)C[O-]                        265.5
N#Cc1ccc(C(N)(C#N)CB([O])O)cc1     N#Cc1ccc(C(N)(C#N)CB([O-])O)cc1     369.9